# Computed bonds broken and formed (gas phase, 298.15 K, bond dissociation enthalpies in kJ/mol, from a machine-learned potential, ±1.8 kJ/mol)

C=CNC(=O)NN + [H][H] → NNC(N)=O + C=C: ΔH -32.0 kJ/mol
  broken: N-C in C=CNC(=O)NN 447.0, H-H in [H][H] 435.4
  formed: N-H in NNC(N)=O 452.3, C-H in C=C 462.1

C=CNC(N)=O + C → CNC(N)=O + C=C: ΔH 42.7 kJ/mol
  broken: N-C in C=CNC(N)=O 444.7, C-H in C 438.0
  formed: N-C in CNC(N)=O 377.9, C-H in C=C 462.1